Calculated geometry (gas phase, Å, at the energy minimum):

17
C5H9NO2
H 0.28 0.60 2.04
N 0.27 -2.67 -1.15
H 1.67 -3.74 -1.72
H 1.90 -0.53 -1.15
C 0.51 0.94 -0.59
O -0.83 2.07 1.06
C -0.67 1.15 2.12
H -1.06 -1.34 -0.56
C -0.85 1.44 -0.20
C -0.03 -1.46 -0.86
O 1.61 -2.80 -1.54
H 1.28 1.71 -0.61
H -1.49 0.42 2.12
C 0.87 -0.32 -0.88
H -0.68 1.71 3.04
H -1.59 0.63 -0.21
H -1.17 2.20 -0.91
SMILES: COC/C=C\C=N/O

17
C5H9NO2
C -2.11 -0.16 -1.22
N 1.40 1.10 2.26
H 1.86 1.61 -0.16
O -1.19 -0.97 -1.92
H 1.13 0.44 -2.11
H -2.40 -0.62 -0.27
C 0.94 0.37 1.33
H 0.32 -0.50 1.57
H 0.53 -1.97 -1.70
H 1.39 1.25 4.12
C -0.00 -1.18 -1.18
H -2.99 -0.07 -1.85
C 1.25 0.72 -0.04
H -1.70 0.84 -1.02
O 0.99 0.62 3.51
C 0.84 0.06 -1.14
H -0.24 -1.54 -0.18
SMILES: COC/C=C\C=N\O

34
C15H17NO
H -2.33 -1.42 -0.79
C -1.63 0.34 -1.83
C 0.06 -2.49 0.29
H 1.63 -1.42 1.35
H 0.60 -3.78 -1.38
N 1.40 4.98 3.31
H 0.39 0.64 -2.53
C -0.98 2.81 -0.29
C 1.29 2.07 -0.55
H 2.70 2.84 0.89
H 1.95 -2.84 -0.73
C 0.71 3.58 1.24
H -1.35 4.15 1.34
O -2.76 0.65 -2.17
C -1.20 -3.27 0.63
H -1.91 -2.66 1.18
C -0.62 3.57 0.81
H 0.05 -1.33 2.13
H -0.78 1.88 -2.98
H 2.04 1.49 -1.08
H 0.65 -0.70 -0.83
C 1.67 2.83 0.55
H -2.01 2.81 -0.63
C 1.09 4.35 2.38
C -0.23 -1.29 -0.58
C -0.03 2.06 -0.98
C -1.42 -0.88 -1.02
C -0.45 1.23 -2.18
H 0.99 -2.82 2.21
C 1.05 -3.39 -0.46
H -1.69 -3.65 -0.27
H -0.94 -4.13 1.25
H 1.33 -4.23 0.16
C 0.72 -1.98 1.57
SMILES: CC(C)(C)/C=C/C(=O)Cc1ccc(C#N)cc1

26
C9H15FO
C -1.20 -1.49 -1.99
C 2.14 -0.63 0.83
C -0.11 -0.07 -0.17
H -0.13 2.75 -0.12
C -1.40 -0.64 -0.76
O -0.54 -0.71 -2.98
C 1.93 0.53 1.76
H -2.08 0.18 -1.03
H 0.67 2.00 2.55
H 2.75 -0.31 -0.03
H -1.91 -1.24 -0.01
C 0.78 1.19 1.85
H 0.42 0.47 -0.96
H -1.77 2.10 -0.25
C -0.92 2.23 0.41
H 0.98 -1.92 -0.44
H 0.31 -1.70 1.17
H -0.61 -2.38 -1.76
F -1.34 3.06 1.45
H -2.17 -1.83 -2.36
H 2.76 0.82 2.39
H -1.22 0.50 1.59
H 2.71 -1.41 1.33
C 0.81 -1.18 0.34
H -0.44 -1.23 -3.77
C -0.42 0.91 0.97
SMILES: OCC[C@@H]1CCC=C[C@H]1CF

33
C12H15NO4S
S -0.13 -1.07 2.41
C -2.28 -2.55 -2.07
H -1.47 1.42 2.87
H 0.02 -2.61 0.02
H -3.21 -0.91 -0.91
H 4.80 2.12 -1.67
H 1.77 -0.08 0.51
H -1.19 3.66 1.84
H 4.54 0.43 -2.21
C -2.03 -2.76 -0.61
N -1.23 -1.79 1.45
H -2.16 -1.42 1.60
C -0.56 2.84 1.54
H -2.61 -3.40 -2.66
O 2.51 3.35 -1.31
H -1.63 -1.86 -2.60
C 0.11 0.54 1.73
H -0.73 -1.09 -0.49
H -2.22 -3.75 -0.22
C 0.43 3.05 0.59
C -3.23 -1.98 -1.06
O 1.09 -1.78 2.25
H 3.66 1.78 -2.99
C 4.08 1.40 -2.06
O -0.77 -0.90 3.68
C -0.72 1.59 2.12
C 1.11 0.74 0.78
H 0.58 4.02 0.13
O 3.04 1.18 -1.11
C 2.32 2.27 -0.81
C 1.27 2.00 0.21
H -4.21 -2.43 -0.96
C -0.90 -2.03 0.04
SMILES: COC(=O)c1cccc(S(=O)(=O)NCC2CC2)c1

28
C11H14N2O
H 1.89 0.88 -2.68
H -2.93 -3.80 1.55
H 0.12 0.76 -2.69
H 1.91 0.93 -0.31
N 0.47 -0.82 0.68
C 0.97 1.28 -2.25
H -0.40 2.29 0.60
H 1.53 -2.20 2.61
C -1.45 -2.35 1.02
H 1.40 -0.61 1.02
H 0.45 3.01 -3.49
C -0.18 3.18 -1.40
H 1.17 3.02 0.28
H 1.75 3.30 -2.34
H -2.02 -1.88 0.23
C 0.36 2.45 -0.17
C -1.94 -3.42 1.75
N 0.06 -3.56 3.05
C 0.53 -2.53 2.35
C 0.81 2.78 -2.49
H -1.54 -4.82 3.33
C 0.92 1.11 -0.72
C -0.01 -0.03 -0.32
C -0.17 -1.89 1.33
C -1.17 -3.99 2.75
H -1.17 2.81 -1.64
H -0.25 4.26 -1.24
O -1.10 -0.18 -0.83
SMILES: O=C(Nc1cccnc1)C1CCCC1